## Calculated loss of hydrogen from the alcohol by substituent (gas phase, 298.15 K, machine-learned potential, ±2 kJ/mol)

{"substituent": "trimethylsilyl", "molecule": "COC(O)C[Si](C)(C)C", "product": "COC(=O)C[Si](C)(C)C + [H][H]", "reaction_enthalpy_kj_per_mol": -3}
{"substituent": "ethyl", "molecule": "CCCC(O)OC", "product": "CCCC(=O)OC + [H][H]", "reaction_enthalpy_kj_per_mol": 5}
{"substituent": "isopropenyl", "molecule": "C=C(C)CC(O)OC", "product": "C=C(C)CC(=O)OC + [H][H]", "reaction_enthalpy_kj_per_mol": 13}
{"substituent": "4-pyridyl", "molecule": "COC(O)Cc1ccncc1", "product": "COC(=O)Cc1ccncc1 + [H][H]", "reaction_enthalpy_kj_per_mol": 15}
{"substituent": "dimethylamino", "molecule": "COC(O)CN(C)C", "product": "COC(=O)CN(C)C + [H][H]", "reaction_enthalpy_kj_per_mol": 20}